Computed acidities (isolated molecules, 298.15 K, ±2 kJ/mol)

CC(=O)c1nc(CN)co1:

| ion formed | atom | deprotonation enthalpy (kJ/mol) |
| --- | --- | --- |
| [CH2-]C(=O)c1nc(CN)co1 | C | 1494.0 |
| CC(=O)c1nc(C[NH-])co1 | N | 1601.3 |

CC(=O)c1nc(CO)co1:

| ion formed | atom | deprotonation enthalpy (kJ/mol) |
| --- | --- | --- |
| [CH2-]C(=O)c1nc(CO)co1 | C | 1485.4 |
| CC(=O)c1nc(C[O-])co1 | O | 1518.3 |

CC(=O)c1nc(Cc2ccccc2)co1:

| ion formed | atom | deprotonation enthalpy (kJ/mol) |
| --- | --- | --- |
| [CH2-]C(=O)c1nc(Cc2ccccc2)co1 | C | 1495.9 |